Bond dissociation enthalpy by substituent (calculated, gas phase, 298.15 K, ±2 kJ/mol)

substituent: molecule, product, bond dissociation enthalpy (kJ/mol)
acetyl: CC(=O)c1ccc(C(N)=O)o1, CC(=O)c1[c]cc(C(N)=O)o1 + [H], 502.7
benzyl: NC(=O)c1ccc(Cc2ccccc2)o1, NC(=O)c1c[c]c(Cc2ccccc2)o1 + [H], 503.3
methoxy: COc1ccc(C(N)=O)o1, COc1[c]cc(C(N)=O)o1 + [H], 506.1
bromo: NC(=O)c1ccc(Br)o1, NC(=O)c1c[c]c(Br)o1 + [H], 507.7
nitro: NC(=O)c1ccc([N+](=O)[O-])o1, NC(=O)c1c[c]c([N+](=O)[O-])o1 + [H], 511.8

methylthio: CSCC(N)(O)c1ccc(C#N)cc1, CSC[C](O)c1ccc(C#N)cc1 + [NH2], 310.2
dimethylphosphino: CP(C)CC(N)(O)c1ccc(C#N)cc1, CP(C)C[C](O)c1ccc(C#N)cc1 + [NH2], 311.4
cyclopropyl: N#Cc1ccc(C(N)(O)CC2CC2)cc1, N#Cc1ccc([C](O)CC2CC2)cc1 + [NH2], 312.6
carbamoyl: N#Cc1ccc(C(N)(O)CC(N)=O)cc1, N#Cc1ccc([C](O)CC(N)=O)cc1 + [NH2], 317.1
vinyl: C=CCC(N)(O)c1ccc(C#N)cc1, C=CC[C](O)c1ccc(C#N)cc1 + [NH2], 320.1

carboxy: COC(=O)CC(=O)Nc1cccc(C(=O)O)c1, COC(=O)CC(=O)Nc1[c]ccc(C(=O)O)c1 + [H], 474.1
methoxycarbonyl: COC(=O)CC(=O)Nc1cccc(C(=O)OC)c1, COC(=O)CC(=O)Nc1[c]ccc(C(=O)OC)c1 + [H], 474.4
hydroxymethyl: COC(=O)CC(=O)Nc1cccc(CO)c1, COC(=O)CC(=O)Nc1[c]ccc(CO)c1 + [H], 475.5
aminomethyl: COC(=O)CC(=O)Nc1cccc(CN)c1, COC(=O)CC(=O)Nc1[c]ccc(CN)c1 + [H], 475.7
dimethylamino: COC(=O)CC(=O)Nc1cccc(N(C)C)c1, COC(=O)CC(=O)Nc1[c]ccc(N(C)C)c1 + [H], 479.6